# Enthalpies of isomers (calculated, gas phase, 298.15 K)

## C18H26N2O4 (±1.4 kJ/mol)

isomer: enthalpy above the lowest of these (kJ/mol)
- Cc1ccc(OC[C@@H]2CCCO2)nc1C(=O)O[C@H]1CCCCCN1: 7.3
- Cc1ccc(OC[C@@H]2CCCO2)nc1C(=O)O[C@@H]1CCCCCN1: 0.0

## C6H11BO2 (±1.7 kJ/mol)

- C=CCCBOC(C)=O: 159.0
- C/C(=C\C1CC1)B(O)O: 39.3
- CC(C)C=C=CB(O)O: 38.9
- C=CC/C(C)=C\B(O)O: 12.8
- C=C(C)C/C=C/B(O)O: 9.3
- C=C(C)/C=C(/C)B(O)O: 0.0

## C11H24N2O2 (±1 kJ/mol)

- CN(C)[C@@H]1CC[C@@](O)(CCO)[C@@H](CN)C1: 21.4
- CN(C)[C@@H]1CC[C@@](O)(CCO)[C@H](CN)C1: 9.8
- CN(C)[C@@H]1CC[C@](O)(CCO)[C@@H](CN)C1: 7.5
- CN(C)[C@@H]1CC[C@](O)(CCO)[C@H](CN)C1: 0.0

## C7H8ClF3 (±0.9 kJ/mol)

- FC(F)(F)[C@@H]1C=CCC[C@@H]1Cl: 7.3
- FC(F)(F)[C@@H]1C=CCC[C@H]1Cl: 0.0

## C6H8N4O3 (±2 kJ/mol)

- CN(C)/C=C/c1noc([N+](=O)[O-])n1: 162.7
- OCc1nncc(CO/C=N/O)n1: 0.0

## C8H16N2O (±0.9 kJ/mol)

- O/N=C/NCC1CCCCC1: 11.4
- O/N=C\NCC1CCCCC1: 0.0

## C5H9NO3S2 (±0.9 kJ/mol)

- O=[N+]([O-])[C@@H]1SCSC[C@H]1CO: 0.0
- O=[N+]([O-])[C@@H]1SCSC[C@@H]1CO: 0.0

## C2H9O5PSi (±1.7 kJ/mol)

- O=P(O)(O)O[C@@H]([SiH3])CO: 0.6
- O=P(O)(O)OC[C@@H](O)[SiH3]: 0.0